Conformers (calculated, isolated molecules, atoms numbered as in the SMILES, hydrogens last, from a machine-learned potential, ±0.004 eV)

O=S(=O)(c1ccns1)[C@]12CC[C@@H]3CCC[C@H]3[C@@H]1NCO2:

{"conformer": "1", "shape": "O1-S2-C4-C5 11°; O1-S2-C9-C10 46°; S2 on C9 axial; O20 on C9 equatorial; C13 on C12 equatorial; C15 on C16 equatorial; N18 on C17 equatorial; hydrogen bond N18-H···O3 2.16 Å", "energy_above_the_lowest_ev": 0.000}
{"conformer": "2", "shape": "O1-S2-C4-C5 169°; O1-S2-C9-C10 48°; S2 on C9 axial; O20 on C9 equatorial; C13 on C12 equatorial; C15 on C16 equatorial; N18 on C17 equatorial; hydrogen bond N18-H···O3 2.17 Å", "energy_above_the_lowest_ev": 0.023}

C=C[C@H](C[C@@H](C=C)C(=O)OC)SC:

{"conformer": "1", "shape": "C1-C2-C3-C4 -129°; C2-C3-C4-C5 64°; C3-C4-C5-C6 65°; C4-C5-C6-C7 -114°; C4-C5-C8-O9 -85°", "energy_above_the_lowest_ev": 0.000}
{"conformer": "2", "shape": "C1-C2-C3-C4 -126°; C2-C3-C4-C5 176°; C3-C4-C5-C6 -180°; C4-C5-C6-C7 -122°; C4-C5-C8-O9 -35°", "energy_above_the_lowest_ev": 0.006}
{"conformer": "3", "shape": "C1-C2-C3-C4 10°; C2-C3-C4-C5 178°; C3-C4-C5-C6 178°; C4-C5-C6-C7 -124°; C4-C5-C8-O9 -32°", "energy_above_the_lowest_ev": 0.029}
{"conformer": "4", "shape": "C1-C2-C3-C4 -125°; C2-C3-C4-C5 63°; C3-C4-C5-C6 164°; C4-C5-C6-C7 10°; C4-C5-C8-O9 -36°", "energy_above_the_lowest_ev": 0.046}

O=CN(C[SiH3])Cc1ccc(F)cc1:

{"conformer": "1", "shape": "O1-C2-N3-C4 -1°; C2-N3-C4-Si5 -85°; C2-N3-C6-C7 114°; N3-C6-C7-C8 -65°", "energy_above_the_lowest_ev": 0.000}
{"conformer": "2", "shape": "O1-C2-N3-C4 0°; C2-N3-C4-Si5 -96°; C2-N3-C6-C7 -115°; N3-C6-C7-C8 44°", "energy_above_the_lowest_ev": 0.003}
{"conformer": "3", "shape": "O1-C2-N3-C4 0°; C2-N3-C4-Si5 96°; C2-N3-C6-C7 115°; N3-C6-C7-C8 130°", "energy_above_the_lowest_ev": 0.004}
{"conformer": "4", "shape": "O1-C2-N3-C4 172°; C2-N3-C4-Si5 123°; C2-N3-C6-C7 99°; N3-C6-C7-C8 110°", "energy_above_the_lowest_ev": 0.019}
{"conformer": "5", "shape": "O1-C2-N3-C4 -174°; C2-N3-C4-Si5 92°; C2-N3-C6-C7 -104°; N3-C6-C7-C8 -123°", "energy_above_the_lowest_ev": 0.025}